Calculated bond strengths (isolated molecules, 298.15 K, ±0.4 kcal/mol)

NC(=O)CCCS

bond,radicals formed,bond dissociation enthalpy (kcal/mol)
C-N,amino radical ([NH2]) + O=[C]CCCS,98.6
C-C,N[C]=O + [CH2]CCS,87.7
C-C,[CH2]C(N)=O + [CH2]CS,85.9
C-C,[CH2]CC(N)=O + [CH2]S,83.9
C-S,[CH2]CCC(N)=O + sulfanyl radical ([SH]),75.3
N-H,[NH]C(=O)CCCS + hydrogen atom ([H]),112.1
C-H,NC(=O)[CH]CCS + hydrogen atom ([H]),94.5
C-H,NC(=O)C[CH]CS + hydrogen atom ([H]),98.0
C-H,NC(=O)CC[CH]S + hydrogen atom ([H]),93.0
S-H,NC(=O)CCC[S] + hydrogen atom ([H]),86.2

NC(=O)CCC[N+](=O)[O-]

bond,radicals formed,bond dissociation enthalpy (kcal/mol)
C-N,amino radical ([NH2]) + O=[C]CCC[N+](=O)[O-],100.4
C-C,N[C]=O + [CH2]CC[N+](=O)[O-],89.1
C-C,[CH2]C(N)=O + [CH2]C[N+](=O)[O-],89.2
C-C,[CH2]CC(N)=O + [CH2][N+](=O)[O-],92.4
N-H,[NH]C(=O)CCC[N+](=O)[O-] + hydrogen atom ([H]),112.8
C-H,NC(=O)[CH]CC[N+](=O)[O-] + hydrogen atom ([H]),95.6
C-H,NC(=O)C[CH]C[N+](=O)[O-] + hydrogen atom ([H]),100.1
C-H,NC(=O)CC[CH][N+](=O)[O-] + hydrogen atom ([H]),96.6
C-N,[CH2]CCC(N)=O + O=[N+][O-],63.7

NCCCC(=O)O

bond,radicals formed,bond dissociation enthalpy (kcal/mol)
C-N,amino radical ([NH2]) + [CH2]CCC(=O)O,86.4
C-C,[CH2]N + [CH2]CC(=O)O,83.0
C-C,[CH2]CN + [CH2]C(=O)O,87.1
C-C,[CH2]CCN + O=[C]O,94.0
C-O,NCCC[C]=O + hydroxyl radical ([OH]),109.6
N-H,[NH]CCCC(=O)O + hydrogen atom ([H]),100.1
C-H,N[CH]CCC(=O)O + hydrogen atom ([H]),91.6
C-H,NC[CH]CC(=O)O + hydrogen atom ([H]),98.7
C-H,NCC[CH]C(=O)O + hydrogen atom ([H]),94.4
O-H,NCCCC([O])=O + hydrogen atom ([H]),109.3

NCCCC=O

bond,radicals formed,bond dissociation enthalpy (kcal/mol)
C-N,amino radical ([NH2]) + [CH2]CCC=O,86.3
C-C,[CH2]N + [CH2]CC=O,82.6
C-C,[CH2]CN + [CH2]C=O,83.7
C-C,[CH2]CCN + formyl radical ([CH]=O),84.5
N-H,[NH]CCCC=O + hydrogen atom ([H]),99.1
C-H,N[CH]CCC=O + hydrogen atom ([H]),92.6
C-H,NC[CH]CC=O + hydrogen atom ([H]),100.2
C-H,NCC[CH]C=O + hydrogen atom ([H]),90.8
C-H,NCCC[C]=O + hydrogen atom ([H]),89.3